## Calculated tautomers (isolated molecules, 298.15 K, ±3 kJ/mol)

tautomer A	tautomer B	ΔH (A to B) (kJ/mol)	ΔG (A to B) (kJ/mol)
OC1=CCCCC1Br	O=C1CCCCC1Br	-34.5	-34.1
OC1=C(Br)CCCC1	O=C1CCCCC1Br	-25.9	-26.0
C=C(O)OC1=CCCS1(=O)=O	CC(=O)OC1=CCCS1(=O)=O	-102.7	-108.0
C=C(O)NCC(O)=Nc1cccc([N+](=O)[O-])c1	CC(=O)NCC(=O)Nc1cccc([N+](=O)[O-])c1	-166.7	-168.3
CC(O)=NCC(O)=Nc1cccc([N+](=O)[O-])c1	CC(=O)NCC(=O)Nc1cccc([N+](=O)[O-])c1	-109.6	-109.5
CC(=O)NCC(O)=Nc1cccc([N+](=O)[O-])c1	CC(=O)NCC(=O)Nc1cccc([N+](=O)[O-])c1	-47.4	-48.4
CC(O)=NCC(=O)Nc1cccc([N+](=O)[O-])c1	CC(=O)NCC(=O)Nc1cccc([N+](=O)[O-])c1	-55.1	-55.0